# Reaction energies (calculated, isolated molecules, 298.15 K, ±3 kJ/mol)

{"reaction": "O=C(O)CC1OC1Cl + CO = COC(=O)CC1OC1Cl + O", "reaction_enthalpy_kj_per_mol": -21, "gibbs_energy_of_reaction_kj_per_mol": -16}
{"reaction": "O=C(O)CC1OC1Cl + ClCl = O=C(O)CC1(Cl)OC1Cl + Cl", "reaction_enthalpy_kj_per_mol": -123, "gibbs_energy_of_reaction_kj_per_mol": -120}
{"reaction": "O=C(O)CC1OC1Cl = CC1OC1Cl + O=C=O", "reaction_enthalpy_kj_per_mol": -35, "gibbs_energy_of_reaction_kj_per_mol": -80}
{"reaction": "O=C(O)CC1OC1Cl + C = CCC1OC1Cl + O=CO", "reaction_enthalpy_kj_per_mol": 34, "gibbs_energy_of_reaction_kj_per_mol": 25}
{"reaction": "O=CC1OC1OC(F)(F)F + O = OC(O)C1OC1OC(F)(F)F", "reaction_enthalpy_kj_per_mol": -43, "gibbs_energy_of_reaction_kj_per_mol": 5}
{"reaction": "O=CC1OC1OC(F)(F)F + NO = ON=CC1OC1OC(F)(F)F + O", "reaction_enthalpy_kj_per_mol": -62, "gibbs_energy_of_reaction_kj_per_mol": -56}
{"reaction": "O=CC1OC1OC(F)(F)F + OO = O=C(O)C1OC1OC(F)(F)F + O", "reaction_enthalpy_kj_per_mol": -364, "gibbs_energy_of_reaction_kj_per_mol": -359}
{"reaction": "O=CC1OC1OC(F)(F)F + O = O=CC(O)C(O)OC(F)(F)F", "reaction_enthalpy_kj_per_mol": -119, "gibbs_energy_of_reaction_kj_per_mol": -72}
{"reaction": "OB(O)C1OC1C1CO1 + O = OCC(O)C1OC1B(O)O", "reaction_enthalpy_kj_per_mol": -100, "gibbs_energy_of_reaction_kj_per_mol": -55}
{"reaction": "OB(O)C1OC1C1CO1 + O = OB(O)C(O)C(O)C1CO1", "reaction_enthalpy_kj_per_mol": -96, "gibbs_energy_of_reaction_kj_per_mol": -50}
{"reaction": "OB(O)C1OC1C1CO1 + ClCl = OB(O)C1OC1C1(Cl)CO1 + Cl", "reaction_enthalpy_kj_per_mol": -129, "gibbs_energy_of_reaction_kj_per_mol": -126}
{"reaction": "OB(O)C1OC1C1CO1 + ClCl = OB(O)C1OC1(Cl)C1CO1 + Cl", "reaction_enthalpy_kj_per_mol": -133, "gibbs_energy_of_reaction_kj_per_mol": -128}